## Electron affinities of radicals, computed (isolated molecules, 298.15 K, ±0.02 eV)

radical: anion, electron affinity (eV)
- [O]Cc1ccc2ccc(Cl)nc2c1: [O-]Cc1ccc2ccc(Cl)nc2c1, 2.468